Bonds broken and formed (computed, isolated molecules, 298.15 K, bond dissociation enthalpies in kcal/mol, ±0.6 kcal/mol)

NC(=O)C1(CC2CCCS2)CCCCC1 + [H][H] (hydrogen) -> CC1(C(N)=O)CCCCC1 + C1CCSC1
Broken: C-C in NC(=O)C1(CC2CCCS2)CCCCC1 80.5, H-H in [H][H] (hydrogen) 104.1
Formed: C-H in CC1(C(N)=O)CCCCC1 101.0, C-H in C1CCSC1 91.2
ΔH = 184.6 - 192.2 = -7.6 kcal/mol